# Conformers (calculated, isolated molecules, atoms numbered as in the SMILES, hydrogens last, ±0.4 kJ/mol)

## CC(C)/C=C(\O)CF

| conformer | shape | ΔE (kJ/mol) |
| --- | --- | --- |
| 1 | C1-C2-C4-C5 131°; C4-C5-O6-H17 -159°; C4-C5-C7-F8 135° | 0.00 |
| 2 | C1-C2-C4-C5 119°; C4-C5-O6-H17 1°; C4-C5-C7-F8 1° | 4.49 |
| 3 | C1-C2-C4-C5 -61°; C4-C5-O6-H17 -160°; C4-C5-C7-F8 135° | 7.09 |
| 4 | C1-C2-C4-C5 119°; C4-C5-O6-H17 179°; C4-C5-C7-F8 0° | 14.25 |
| 5 | C1-C2-C4-C5 -14°; C4-C5-O6-H17 178°; C4-C5-C7-F8 1° | 24.97 |

## CC(C)/C=C(/O)CN

| conformer | shape | ΔE (kJ/mol) |
| --- | --- | --- |
| 1 | C1-C2-C4-C5 -122°; C4-C5-O6-H17 -163°; C4-C5-C7-N8 143°; C5-C7-N8-H20 -79°; hydrogen bond O6-H···N8 2.03 Å | 0.00 |
| 2 | C1-C2-C4-C5 -120°; C4-C5-O6-H17 2°; C4-C5-C7-N8 -116°; C5-C7-N8-H20 59° | 7.57 |
| 3 | C1-C2-C4-C5 70°; C4-C5-O6-H17 164°; C4-C5-C7-N8 -145°; C5-C7-N8-H20 79°; hydrogen bond O6-H···N8 2.01 Å | 12.12 |
| 4 | C1-C2-C4-C5 -124°; C4-C5-O6-H17 -5°; C4-C5-C7-N8 95°; C5-C7-N8-H20 -66° | 16.88 |

## CC(C)/C=C(/O)CS

| conformer | shape | ΔE (kJ/mol) |
| --- | --- | --- |
| 1 | C1-C2-C4-C5 -121°; C4-C5-O6-H17 153°; C4-C5-C7-S8 -129°; C5-C7-S8-H20 59° | 0.00 |
| 2 | C1-C2-C4-C5 -120°; C4-C5-O6-H17 -6°; C4-C5-C7-S8 97°; C5-C7-S8-H20 -64° | 4.50 |
| 3 | C1-C2-C4-C5 121°; C4-C5-O6-H17 152°; C4-C5-C7-S8 -123°; C5-C7-S8-H20 -141° | 6.27 |
| 4 | C1-C2-C4-C5 -122°; C4-C5-O6-H17 -4°; C4-C5-C7-S8 85°; C5-C7-S8-H20 170° | 7.67 |
| 5 | C1-C2-C4-C5 -67°; C4-C5-O6-H17 -153°; C4-C5-C7-S8 130°; C5-C7-S8-H20 -60° | 11.84 |

## CC(C)/C=C(\O)CS

| conformer | shape | ΔE (kJ/mol) |
| --- | --- | --- |
| 1 | C1-C2-C4-C5 -119°; C4-C5-O6-H17 -157°; C4-C5-C7-S8 131°; C5-C7-S8-H20 -59° | 0.00 |
| 2 | C1-C2-C4-C5 -126°; C4-C5-O6-H17 -2°; C4-C5-C7-S8 113°; C5-C7-S8-H20 60° | 6.60 |
| 3 | C1-C2-C4-C5 61°; C4-C5-O6-H17 -158°; C4-C5-C7-S8 131°; C5-C7-S8-H20 -59° | 7.00 |
| 4 | C1-C2-C4-C5 16°; C4-C5-O6-H17 158°; C4-C5-C7-S8 -132°; C5-C7-S8-H20 59° | 11.30 |

## CC(C)/C=C(\O)Cc1ccc(Cl)cc1

| conformer | shape | ΔE (kJ/mol) |
| --- | --- | --- |
| 1 | C1-C2-C4-C5 -119°; C4-C5-O6-H23 0°; C4-C5-C7-C8 0°; C5-C7-C8-C9 89° | 0.00 |
| 2 | C1-C2-C4-C5 -119°; C4-C5-O6-H23 -161°; C4-C5-C7-C8 125°; C5-C7-C8-C9 120° | 1.40 |
| 3 | C1-C2-C4-C5 134°; C4-C5-O6-H23 3°; C4-C5-C7-C8 -111°; C5-C7-C8-C9 93° | 1.72 |
| 4 | C1-C2-C4-C5 -86°; C4-C5-O6-H23 2°; C4-C5-C7-C8 -110°; C5-C7-C8-C9 -95° | 1.95 |
| 5 | C1-C2-C4-C5 116°; C4-C5-O6-H23 177°; C4-C5-C7-C8 -1°; C5-C7-C8-C9 -85° | 5.72 |

## CC(C)/C=C(/O)Cc1ccccc1

| conformer | shape | ΔE (kJ/mol) |
| --- | --- | --- |
| 1 | C1-C2-C4-C5 107°; C4-C5-O6-H22 4°; C4-C5-C7-C8 -94°; C5-C7-C8-C9 105° | 0.00 |
| 2 | C1-C2-C4-C5 112°; C4-C5-O6-H22 4°; C4-C5-C7-C8 -101°; C5-C7-C8-C9 95° | 0.01 |
| 3 | C1-C2-C4-C5 -132°; C4-C5-O6-H22 0°; C4-C5-C7-C8 -76°; C5-C7-C8-C9 128° | 0.46 |
| 4 | C1-C2-C4-C5 120°; C4-C5-O6-H22 156°; C4-C5-C7-C8 -125°; C5-C7-C8-C9 62° | 1.99 |